Bonds broken and formed, computed (gas phase, 298.15 K, bond dissociation enthalpies in kcal/mol, ±0.5 kcal/mol):

O=C1CCCC1Cl + Cl → O=C1CCCC1(Cl)Cl + [H][H]
Broken: C-H in O=C1CCCC1Cl 87.0, Cl-H in Cl 103.0
Formed: C-Cl in O=C1CCCC1(Cl)Cl 68.5, H-H in [H][H] 104.1
ΔH = 190.0 - 172.6 = 17.4 kcal/mol